# Bond dissociation enthalpies (computed, gas phase, 298.15 K, from a machine-learned potential, ±2 kJ/mol)

## CC(=O)c1cc(N(C)C)[nH]n1

{"bond": "C-N", "radicals_formed": "C[N]c1cc(C(C)=O)n[nH]1 + methyl radical ([CH3])", "bond_dissociation_enthalpy_kj_per_mol": 277.9}
{"bond": "N-H", "radicals_formed": "CC(=O)C1=N[N]C(N(C)C)=C1 + hydrogen atom ([H])", "bond_dissociation_enthalpy_kj_per_mol": 363.9}
{"bond": "C-C", "radicals_formed": "methyl radical ([CH3]) + CN(C)c1cc([C]=O)n[nH]1", "bond_dissociation_enthalpy_kj_per_mol": 365.5}
{"bond": "C-H", "radicals_formed": "[CH2]N(C)c1cc(C(C)=O)n[nH]1 + hydrogen atom ([H])", "bond_dissociation_enthalpy_kj_per_mol": 382.7}
{"bond": "C-H", "radicals_formed": "[CH2]C(=O)c1cc(N(C)C)[nH]n1 + hydrogen atom ([H])", "bond_dissociation_enthalpy_kj_per_mol": 401.0}
{"bond": "C-N", "radicals_formed": "CC(=O)c1c[c][nH]n1 + C[N]C", "bond_dissociation_enthalpy_kj_per_mol": 427.2}
{"bond": "C-C", "radicals_formed": "acetyl radical (C[C]=O) + CN(C)c1c[c]n[nH]1", "bond_dissociation_enthalpy_kj_per_mol": 435.1}
{"bond": "C-H", "radicals_formed": "CC(=O)c1[c]c(N(C)C)[nH]n1 + hydrogen atom ([H])", "bond_dissociation_enthalpy_kj_per_mol": 509.6}

## CC(=O)c1cc(O)n[nH]1

{"bond": "C-C", "radicals_formed": "methyl radical ([CH3]) + O=[C]c1cc(O)n[nH]1", "bond_dissociation_enthalpy_kj_per_mol": 369.4}
{"bond": "O-H", "radicals_formed": "CC(=O)c1cc([O])n[nH]1 + hydrogen atom ([H])", "bond_dissociation_enthalpy_kj_per_mol": 370.7}
{"bond": "C-H", "radicals_formed": "[CH2]C(=O)c1cc(O)n[nH]1 + hydrogen atom ([H])", "bond_dissociation_enthalpy_kj_per_mol": 402.6}
{"bond": "N-H", "radicals_formed": "CC(=O)C1=CC(O)=N[N]1 + hydrogen atom ([H])", "bond_dissociation_enthalpy_kj_per_mol": 421.1}
{"bond": "C-C", "radicals_formed": "acetyl radical (C[C]=O) + Oc1c[c][nH]n1", "bond_dissociation_enthalpy_kj_per_mol": 446.6}
{"bond": "C-O", "radicals_formed": "CC(=O)c1c[c]n[nH]1 + hydroxyl radical ([OH])", "bond_dissociation_enthalpy_kj_per_mol": 492.9}
{"bond": "C-H", "radicals_formed": "CC(=O)c1[c]c(O)n[nH]1 + hydrogen atom ([H])", "bond_dissociation_enthalpy_kj_per_mol": 509.7}

## CC(=O)c1cc(S(C)(=O)=O)[nH]n1

{"bond": "C-S", "radicals_formed": "CC(=O)c1cc([S](=O)=O)[nH]n1 + methyl radical ([CH3])", "bond_dissociation_enthalpy_kj_per_mol": 308.6}
{"bond": "C-S", "radicals_formed": "CC(=O)c1c[c][nH]n1 + C[S](=O)=O", "bond_dissociation_enthalpy_kj_per_mol": 362.3}
{"bond": "C-C", "radicals_formed": "methyl radical ([CH3]) + CS(=O)(=O)c1cc([C]=O)n[nH]1", "bond_dissociation_enthalpy_kj_per_mol": 369.6}
{"bond": "C-H", "radicals_formed": "[CH2]C(=O)c1cc(S(C)(=O)=O)[nH]n1 + hydrogen atom ([H])", "bond_dissociation_enthalpy_kj_per_mol": 401.4}
{"bond": "C-C", "radicals_formed": "acetyl radical (C[C]=O) + CS(=O)(=O)c1c[c]n[nH]1", "bond_dissociation_enthalpy_kj_per_mol": 435.3}
{"bond": "C-H", "radicals_formed": "[CH2]S(=O)(=O)c1cc(C(C)=O)n[nH]1 + hydrogen atom ([H])", "bond_dissociation_enthalpy_kj_per_mol": 436.5}
{"bond": "N-H", "radicals_formed": "CC(=O)C1=N[N]C(S(C)(=O)=O)=C1 + hydrogen atom ([H])", "bond_dissociation_enthalpy_kj_per_mol": 469.6}
{"bond": "C-H", "radicals_formed": "CC(=O)c1[c]c(S(C)(=O)=O)[nH]n1 + hydrogen atom ([H])", "bond_dissociation_enthalpy_kj_per_mol": 515.2}

## CC(=O)c1cc(S)n[nH]1

{"bond": "S-H", "radicals_formed": "CC(=O)c1cc([S])n[nH]1 + hydrogen atom ([H])", "bond_dissociation_enthalpy_kj_per_mol": 339.1}
{"bond": "C-C", "radicals_formed": "methyl radical ([CH3]) + O=[C]c1cc(S)n[nH]1", "bond_dissociation_enthalpy_kj_per_mol": 369.8}
{"bond": "C-S", "radicals_formed": "CC(=O)c1c[c]n[nH]1 + sulfanyl radical ([SH])", "bond_dissociation_enthalpy_kj_per_mol": 386.4}
{"bond": "C-H", "radicals_formed": "[CH2]C(=O)c1cc(S)n[nH]1 + hydrogen atom ([H])", "bond_dissociation_enthalpy_kj_per_mol": 402.6}
{"bond": "N-H", "radicals_formed": "CC(=O)C1=CC(S)=N[N]1 + hydrogen atom ([H])", "bond_dissociation_enthalpy_kj_per_mol": 418.8}
{"bond": "C-C", "radicals_formed": "acetyl radical (C[C]=O) + Sc1c[c][nH]n1", "bond_dissociation_enthalpy_kj_per_mol": 446.6}
{"bond": "C-H", "radicals_formed": "CC(=O)c1[c]c(S)n[nH]1 + hydrogen atom ([H])", "bond_dissociation_enthalpy_kj_per_mol": 506.8}